Reaction enthalpies from bond strengths, calculated (isolated molecules, 298.15 K, bond dissociation enthalpies in kcal/mol, ±0.5 kcal/mol)

C#CC1C=C(C(F)(F)F)C1 + hydrogen, [H][H] -> fluoroform, FC(F)F + C#CC1C=CC1; broken C-C in C#CC1C=C(C(F)(F)F)C1 110.8, H-H in hydrogen, [H][H] 104.1; formed C-H in fluoroform, FC(F)F 106.6, C-H in C#CC1C=CC1 112.3; ΔH 214.9 - 218.9 = -4.0 kcal/mol

C#CCC1=CC(c2cccs2)C1 + water, O -> hydroxyacetylene, C#CO + CC1=CC(c2cccs2)C1; broken C-C in C#CCC1=CC(c2cccs2)C1 109.6, O-H in water, O 118.6; formed C-O in hydroxyacetylene, C#CO 122.4, C-H in CC1=CC(c2cccs2)C1 87.7; ΔH 228.2 - 210.1 = 18.1 kcal/mol

C#CCC1C=C(COC)C1 + water, O -> C#CCC1C=C(CO)C1 + methanol, CO; broken C-O in C#CCC1C=C(COC)C1 69.9, O-H in water, O 118.6; formed C-O in C#CCC1C=C(CO)C1 78.3, O-H in methanol, CO 104.7; ΔH 188.5 - 183.0 = 5.5 kcal/mol